**Reaction enthalpies from bond strengths (computed, gas phase, 298.15 K, bond dissociation enthalpies in kcal/mol, ±0.6 kcal/mol)**

CN(CBr)C(=O)CBr + O (water) -> CN(CO)C(=O)CBr + Br (hydrogen bromide)
Broken: C-Br in CN(CBr)C(=O)CBr 63.9, O-H in O (water) 118.6
Formed: C-O in CN(CO)C(=O)CBr 91.4, Br-H in Br (hydrogen bromide) 87.2
ΔH = 182.5 - 178.6 = 3.9 kcal/mol

CC(=O)Oc1cccc2cc(C(C)(C)C)[nH]c12 + O (water) -> CC(=O)OO (peracetic acid) + CC(C)(C)c1cc2ccccc2[nH]1
Broken: O-C in CC(=O)Oc1cccc2cc(C(C)(C)C)[nH]c12 101.6, O-H in O (water) 118.6
Formed: O-O in CC(=O)OO (peracetic acid) 45.8, C-H in CC(C)(C)c1cc2ccccc2[nH]1 113.3
ΔH = 220.2 - 159.1 = 61.1 kcal/mol

CC(C)CC(=O)NCS(C)(=O)=O + Cl (hydrogen chloride) -> CC(CCl)CC(=O)NCS(C)(=O)=O + [H][H] (hydrogen)
Broken: C-H in CC(C)CC(=O)NCS(C)(=O)=O 102.0, Cl-H in Cl (hydrogen chloride) 103.0
Formed: C-Cl in CC(CCl)CC(=O)NCS(C)(=O)=O 85.9, H-H in [H][H] (hydrogen) 104.1
ΔH = 205.0 - 190.0 = 15.0 kcal/mol

CC(=O)c1cc([N+](=O)[O-])nc(C=O)n1 + O (water) -> CC(=O)O (acetic acid) + O=Cc1nccc([N+](=O)[O-])n1
Broken: C-C in CC(=O)c1cc([N+](=O)[O-])nc(C=O)n1 93.3, O-H in O (water) 118.6
Formed: C-O in CC(=O)O (acetic acid) 109.3, C-H in O=Cc1nccc([N+](=O)[O-])n1 108.5
ΔH = 211.9 - 217.8 = -5.9 kcal/mol

NCc1ccc2cc(Cl)oc2c1 + ClCl (chlorine) -> Cl (hydrogen chloride) + NCc1cc2oc(Cl)cc2cc1Cl
Broken: H-C in NCc1ccc2cc(Cl)oc2c1 112.9, Cl-Cl in ClCl (chlorine) 57.8
Formed: H-Cl in Cl (hydrogen chloride) 103.0, C-Cl in NCc1cc2oc(Cl)cc2cc1Cl 97.2
ΔH = 170.7 - 200.2 = -29.5 kcal/mol

C=CCCO[SiH2]CCl + BrBr (bromine) -> ClC[SiH2]OCBr + C=CCBr
Broken: C-C in C=CCCO[SiH2]CCl 73.1, Br-Br in BrBr (bromine) 46.0
Formed: C-Br in ClC[SiH2]OCBr 68.7, C-Br in C=CCBr 56.1
ΔH = 119.1 - 124.8 = -5.7 kcal/mol

COCCC(C)C + N (ammonia) -> COCCN + CCC (propane)
Broken: C-C in COCCC(C)C 88.2, N-H in N (ammonia) 107.2
Formed: C-N in COCCN 87.1, C-H in CCC (propane) 98.4
ΔH = 195.4 - 185.5 = 9.9 kcal/mol